Bonds broken and formed (calculated, gas phase, 298.15 K, bond dissociation enthalpies in kcal/mol, from a machine-learned potential, ±0.5 kcal/mol):

O=CC(O)C(O)F + chloromethane (CCl) -> methane (C) + O=CC(O)(Cl)C(O)F: ΔH -6.4 kcal/mol
  broken: H-C in O=CC(O)C(O)F 82.3, C-Cl in chloromethane (CCl) 83.6
  formed: H-C in methane (C) 104.7, C-Cl in O=CC(O)(Cl)C(O)F 67.6

O=CC(O)C(O)OC(F)(F)F + hydrogen sulfide (S) -> O=CS + OCC(O)OC(F)(F)F: ΔH 0.4 kcal/mol
  broken: C-C in O=CC(O)C(O)OC(F)(F)F 80.4, S-H in hydrogen sulfide (S) 90.9
  formed: C-S in O=CS 73.9, C-H in OCC(O)OC(F)(F)F 97.0

O=CC(O)C(O)S + chloromethane (CCl) -> CC(O)C=O + OC(S)Cl: ΔH -0.4 kcal/mol
  broken: C-C in O=CC(O)C(O)S 65.1, C-Cl in chloromethane (CCl) 83.6
  formed: C-C in CC(O)C=O 71.2, C-Cl in OC(S)Cl 77.9

O=CC(O)C(O)c1ccc(Cl)cc1 + ammonia (N) -> NC(O)c1ccc(Cl)cc1 + O=CCO: ΔH 9.0 kcal/mol
  broken: C-C in O=CC(O)C(O)c1ccc(Cl)cc1 57.2, N-H in ammonia (N) 107.2
  formed: C-N in NC(O)c1ccc(Cl)cc1 75.9, C-H in O=CCO 79.5